Bonds broken and formed (computed, isolated molecules, 298.15 K, bond dissociation enthalpies in kJ/mol, machine-learned potential, ±2 kJ/mol)

CC(=O)Oc1cc(O)on1 + ClCl (chlorine) -> CC(=O)Oc1noc(O)c1Cl + Cl (hydrogen chloride): ΔH -96.2 kJ/mol
  broken: C-H in CC(=O)Oc1cc(O)on1 514.1, Cl-Cl in ClCl (chlorine) 242.0
  formed: C-Cl in CC(=O)Oc1noc(O)c1Cl 421.2, H-Cl in Cl (hydrogen chloride) 431.1

O=[N+]([O-])C(Cl)CCl + CCl (chloromethane) -> CC(CCl)[N+](=O)[O-] + ClCl (chlorine): ΔH 55.0 kJ/mol
  broken: C-Cl in O=[N+]([O-])C(Cl)CCl 322.7, C-Cl in CCl (chloromethane) 349.7
  formed: C-C in CC(CCl)[N+](=O)[O-] 375.4, Cl-Cl in ClCl (chlorine) 242.0

CC(=O)Oc1cc2ccc(C3CC3)cc2o1 + Cl (hydrogen chloride) -> CC(=O)Oc1cc2ccc(Cl)cc2o1 + C1CC1 (cyclopropane): ΔH 42.7 kJ/mol
  broken: C-C in CC(=O)Oc1cc2ccc(C3CC3)cc2o1 471.5, Cl-H in Cl (hydrogen chloride) 431.1
  formed: C-Cl in CC(=O)Oc1cc2ccc(Cl)cc2o1 405.2, C-H in C1CC1 (cyclopropane) 454.7